## Acidities of COC(=O)CCC(=O)OO (calculated, gas phase, 298.15 K, ±2 kJ/mol)

| ion formed | atom | deprotonation enthalpy (kJ/mol) |
| --- | --- | --- |
| COC(=O)CCC(=O)O[O-] | O | 1470.5 |
| COC(=O)C[CH-]C(=O)OO | C | 1491.8 |
| COC(=O)[CH-]CC(=O)OO | C | 1510.4 |